Reaction enthalpies from bond strengths, calculated (isolated molecules, 298.15 K, bond dissociation enthalpies in kJ/mol, from a machine-learned potential, ±2 kJ/mol)

CC(C)C1NC1CN + N → CC(C)N + NCC1CN1: ΔH 46.6 kJ/mol
  broken: C-C in CC(C)C1NC1CN 395.8, N-H in N 448.6
  formed: C-N in CC(C)N 359.6, C-H in NCC1CN1 438.2